# Calculated geometry (isolated molecules, Å, at the energy minimum)

53
C19H29N3O2
C 0.9031 -0.9473 -3.1124
H 1.2351 1.9574 -3.0855
H 2.8982 -1.3154 -3.2779
C 0.4451 -0.2531 -4.3945
C 0.1318 0.2614 -1.1234
O 0.7989 -3.7749 -1.9559
H -0.3074 0.5020 -4.1647
H -2.1178 -2.1321 -0.3793
H -2.3431 0.0869 2.8504
H 0.1547 -1.7460 -0.3813
C -0.3130 -3.1919 -2.4766
H -2.4653 -0.7731 -1.1955
C 0.4839 0.8605 0.2371
H -2.7158 3.4873 6.3499
H 2.0871 -1.9874 -5.4842
C -0.5321 1.1801 2.4832
H -1.7980 3.9886 7.7732
C -0.8511 2.4158 6.6088
O 1.5662 1.3782 0.4587
H -2.2646 -3.4538 -3.2006
C 0.4368 2.0146 3.0400
H 1.2639 2.3500 2.4382
H 1.1424 -3.2250 -4.6431
C -1.7128 3.6712 6.7344
N -1.8255 -1.1719 -0.5168
C 1.9686 1.3515 -2.5532
C -0.7238 1.9586 5.1819
H -2.5099 0.7665 5.2083
H -0.5932 0.9293 -1.6078
N 2.0457 -1.8575 -3.3380
C 2.0418 -2.6140 -4.5909
C -1.5931 0.7400 3.2789
H 1.2730 0.2380 -4.9047
H 2.7884 1.1407 -3.2429
H 0.1419 2.6120 7.0159
C -0.3235 -1.6901 -2.4867
H 2.0982 -0.4455 -1.4111
H -1.2861 1.6150 7.2093
C -1.6837 1.1253 4.6071
C -0.4675 -1.1460 -1.0504
C 0.3257 2.3900 4.3755
H -1.2986 0.1655 0.8487
H 2.8994 -3.2835 -4.5921
H -1.2158 -1.3770 -3.0347
H -1.2826 4.4907 6.1595
H 1.5425 -3.1771 -2.1878
H 1.0859 3.0352 4.7984
C 1.3490 0.0678 -2.0233
N -0.5250 0.7565 1.1437
H -0.0066 -0.9707 -5.0791
C -1.3700 -3.9302 -2.8319
H -1.3409 -5.0063 -2.7507
H 2.3597 1.9334 -1.7242
SMILES: C=C(O)[C@H]1[C@H](N)[C@@H](C(=O)Nc2ccc(CC)cc2)[C@H](C)[C@@]1(C)NC

33
C11H16N2O3S
H -0.7064 -3.5490 -1.5257
C 0.3435 2.2595 -0.5009
C -0.2603 -2.6728 -1.0600
H -0.1036 -1.9133 -1.8358
H -1.1146 -3.0345 3.0392
C 1.8363 4.3673 -1.5419
C 1.4269 2.0028 -1.3411
O 0.6405 -0.8261 3.0874
H -2.8712 -2.6502 -1.1088
N 0.0570 -0.0704 0.1262
O -1.6296 1.3935 0.5016
H -0.8453 3.7529 0.4489
H -0.2237 -3.9797 1.8059
O 1.7887 -2.1007 1.2999
H 3.0004 2.8528 -2.5216
C -0.6177 -1.1487 0.8032
H 0.5386 -3.6135 3.3903
H 1.0431 -0.1749 -0.0512
C -0.5039 1.1811 0.0899
C 0.0049 3.5763 -0.1935
C -0.1409 -3.2642 2.6158
N -1.1594 -2.2039 -0.0106
S 0.5825 -1.7742 2.0157
C 2.1690 3.0562 -1.8625
H 0.4932 5.6447 -0.4577
H 1.6848 0.9901 -1.6204
H -1.4229 -0.7086 1.3902
C -2.4379 -1.7984 -0.5883
H 2.4155 5.1851 -1.9467
C 0.7538 4.6261 -0.7062
H 0.7034 -2.9496 -0.6409
H -3.1180 -1.4838 0.1999
H -2.3266 -0.9718 -1.3005
SMILES: CN(C)[C@H](NC(=O)c1ccccc1)S(C)(=O)=O

35
C13H14N6O2
N -2.9367 -1.9461 -1.6832
C -0.9301 -0.8829 -2.4299
C -0.4996 -0.7032 -1.1293
C -3.0232 -0.4246 2.2238
H 3.5687 1.5211 1.8710
H 1.1909 2.5560 -1.4406
H 3.2597 -0.5705 -4.1601
C 1.6244 2.3114 2.3888
C 0.7530 0.0147 -0.8509
N -1.0439 -1.1857 1.2005
C -2.2762 -2.6217 2.5876
H 0.5795 2.0108 2.3371
H -2.5226 -1.6722 -3.6598
H 1.7536 3.2270 1.8143
H 1.8686 2.5187 3.4300
O 2.2675 0.9384 0.4754
N -2.0508 -1.3628 2.1476
O 2.9049 0.2000 -3.7105
N 2.1314 -0.3773 -2.6986
C -2.1503 -1.5130 -2.6585
H -0.3330 -0.5405 -3.2606
C 1.7580 1.9976 -2.1789
C -2.4505 -3.7294 3.0234
C -3.8350 0.4604 2.3112
H -0.3223 -0.5313 1.4670
H 2.4161 0.2950 2.4242
C 1.5953 0.5249 -1.9693
H 2.8093 2.2671 -2.0998
N 1.0757 0.2535 0.3740
H 1.4231 2.2637 -3.1810
H -4.5798 1.2132 2.3639
H -2.6258 -4.7141 3.3749
C 2.5237 1.2200 1.8579
C -1.3800 -1.2201 -0.1386
N -2.5437 -1.7981 -0.4233
SMILES: C#CN(C#C)Nc1nnccc1C(=N/OCC)/C(C)=N/O

35
C13H14N6O2
H 3.3026 0.4699 0.9382
C 1.1475 0.8582 -4.5262
H -2.1924 -2.5403 0.1809
O 1.7208 -0.4492 1.8800
C -2.9510 -1.5954 -1.5972
H -3.7695 -2.2841 -1.7462
C -0.4102 -1.9029 1.8366
H 0.7836 0.9955 -0.7997
N -0.1693 -3.1541 1.7621
H 1.8578 1.8719 3.2514
N -1.8610 0.2543 -2.3937
C -0.9950 0.1839 -1.3879
C 2.8064 0.4869 1.9086
C 2.3459 1.8772 2.2784
H 3.2012 2.5503 2.3241
H -0.3965 -0.6083 3.5196
H -1.1957 -2.1737 3.7903
C -1.1622 4.1709 -2.6086
C 0.6431 1.3939 -3.5736
N -0.0538 1.1950 -1.3284
C -1.0411 -1.3674 3.0789
C -1.0429 -0.8224 -0.3867
H 1.5483 0.3809 -5.3841
H 3.4808 0.0756 2.6561
C -0.5674 3.1269 -2.5481
N 0.9392 -0.1906 0.7736
H -1.9988 -0.9010 2.8449
C -2.0746 -1.7293 -0.5236
H -1.7146 5.0732 -2.6754
H 0.5540 -4.4301 0.6157
C -0.1031 -0.9435 0.7330
O 0.4160 -3.4839 0.5319
H 1.6463 2.2624 1.5389
N 0.1490 1.9835 -2.4598
N -2.8434 -0.6340 -2.5039
SMILES: C#CN(C#C)Nc1nnccc1C(=N/OCC)/C(C)=N\O

35
C10H20N3OP
O -1.0193 -2.0569 -2.3253
P 3.0303 0.9080 1.1342
H -0.6813 -2.9505 -2.4189
N 1.7874 0.3159 0.0695
C -2.2555 -1.4654 -0.4040
H -4.1396 -2.4835 -0.1947
H -2.8464 -0.3830 -2.1835
H 0.7622 3.6974 2.2260
H 3.9768 1.7483 -0.9471
H -3.8358 -0.0463 -0.7589
H 0.3170 2.1526 1.5077
H 5.1481 1.7698 0.3971
C 1.0888 2.6694 2.0782
H -3.1293 -1.0500 1.5073
C 0.0950 -0.8378 -0.7374
C -2.1348 -1.2119 1.0932
H -0.0589 0.5721 -2.4793
H -2.2212 0.6515 -0.8871
H 1.1627 2.1936 3.0558
C -3.1611 -2.6680 -0.6371
N 1.4235 0.9681 -1.0664
H -3.2941 -2.8548 -1.6998
H -1.5308 -0.3312 1.3044
H -2.7317 -3.5563 -0.1735
C -2.8194 -0.2327 -1.1057
N -0.9012 -1.8353 -0.9023
H -1.6874 -2.0715 1.5925
C 4.3551 1.1987 -0.0868
H 3.1923 3.1602 1.8979
H 1.1683 -1.4226 1.1340
H 2.3350 3.0863 0.3539
C 2.4209 2.6247 1.3385
C 0.4038 0.2765 -1.5531
H 4.7690 0.2466 -0.4133
C 1.0116 -0.7818 0.2842
SMILES: CC[P@](C)n1cc(N(O)C(C)(C)C)cn1

24
C10H12OS
H 2.6989 -0.2182 -2.0852
H -3.7613 -0.4035 0.5629
H -0.4805 -1.7068 -2.3579
H 0.9171 -1.1787 -4.3846
C -0.0011 0.3017 1.0098
C 1.1694 -0.8391 -3.3870
O 0.4496 -0.2809 -1.1945
C 2.4309 -0.5578 -3.0741
C -0.4925 -0.1381 -0.2232
H -2.2418 -0.7316 -1.3405
C -0.8677 0.4858 2.0761
H 1.0587 0.4878 1.0891
S -0.3637 1.0355 3.6670
H 1.7705 1.5963 4.4319
C 1.4061 1.2545 3.4663
H 1.6273 2.0089 2.7148
C 0.0073 -0.7310 -2.4573
H -0.7325 -0.0341 -2.8665
H 1.8941 0.3157 3.2133
C -1.8461 -0.3953 -0.3959
C -2.7060 -0.2061 0.6887
H -2.9153 0.3711 2.7420
C -2.2372 0.2279 1.9124
H 3.2157 -0.6640 -3.8078
SMILES: C=CCOc1cccc(SC)c1